Calculated conformers (gas phase, atoms numbered as in the SMILES, hydrogens last, ±0.004 eV):

CC(=O)OC[C@@H](Oc1ccccc1)C(=O)O

conformer	shape	relative energy (eV)
1	C1-C2-O4-C5 -175°; C2-O4-C5-C6 73°; O4-C5-C6-O7 54°; C5-C6-O7-C8 -88°; C6-O7-C8-C9 140°	0.000
2	C1-C2-O4-C5 -176°; C2-O4-C5-C6 94°; O4-C5-C6-O7 174°; C5-C6-O7-C8 -171°; C6-O7-C8-C9 2°	0.006
3	C1-C2-O4-C5 179°; C2-O4-C5-C6 -77°; O4-C5-C6-O7 -171°; C5-C6-O7-C8 -171°; C6-O7-C8-C9 -180°	0.020
4	C1-C2-O4-C5 180°; C2-O4-C5-C6 -176°; O4-C5-C6-O7 71°; C5-C6-O7-C8 -171°; C6-O7-C8-C9 0°	0.038
5	C1-C2-O4-C5 178°; C2-O4-C5-C6 179°; O4-C5-C6-O7 -62°; C5-C6-O7-C8 -74°; C6-O7-C8-C9 -9°	0.038

C[C@@H](C#N)C(=O)O

conformer	shape	relative energy (eV)
1	C1-C2-C5-O6 0°; C2-C5-O7-H12 180°	0.000
2	C1-C2-C5-O6 48°; C2-C5-O7-H12 3°	0.136
3	C1-C2-C5-O6 -100°; C2-C5-O7-H12 4°	0.305